Computed geometry (gas phase, Å, at the energy minimum)

CC(=O)OC1=C[C@@H]1P(C)C, C7H11O2P

Rotational constants (GHz): 2.782, 0.518, 0.460

21
CC(=O)OC1=C[C@@H]1P(C)C
H 2.173 -0.209 -3.858
H -2.538 0.892 -0.939
C 0.969 -0.898 2.412
O -0.387 1.409 -3.228
H 1.836 -0.808 1.758
H -1.427 -0.006 4.049
C -0.386 0.110 -0.945
P -0.293 0.348 1.929
H -1.857 -1.286 2.898
H -1.078 -1.484 0.429
H 2.708 1.211 -2.973
C 0.616 0.860 -2.890
H 0.579 -1.916 2.345
H -2.577 0.331 2.756
C -0.843 -0.417 0.359
H 1.296 -0.713 3.435
C 1.922 0.822 -3.615
C -1.609 0.418 -0.698
C -1.670 -0.217 3.008
H 1.847 1.412 -4.521
O 0.719 0.140 -1.712

CC(=O)O[C@@H]1C=C1C, C6H8O2

Rotational constants (GHz): 3.994, 1.437, 1.170

16
CC(=O)O[C@@H]1C=C1C
C 0.886 -1.018 0.619
O -0.365 -0.657 0.956
C -0.198 1.734 -1.757
C -0.640 0.753 0.823
C 1.109 -2.482 0.864
C -1.928 1.129 0.225
C -0.871 1.317 -0.515
O 1.712 -0.255 0.185
H 0.309 -3.064 0.414
H 2.070 -2.774 0.455
H -0.159 1.299 1.626
H -0.910 2.104 -2.491
H 0.350 0.891 -2.173
H 1.093 -2.670 1.936
H -2.991 1.181 0.369
H 0.533 2.511 -1.536

CC(=O)O[C@@H]1C=C1N(C)C, C7H11NO2

Rotational constants (GHz): 2.434, 0.829, 0.697

21
CC(=O)O[C@@H]1C=C1N(C)C
C -1.513 -1.668 0.431
H 0.595 -0.661 -1.661
N 0.911 1.141 -0.677
C 0.843 0.568 0.538
C 0.439 -0.637 1.261
H 1.209 3.039 0.115
H -3.070 -2.515 1.607
H 1.199 2.955 -1.653
C -2.967 -1.940 0.689
C 0.918 0.622 1.849
H 0.677 0.767 -2.711
C 1.103 0.284 -1.833
O -0.898 -2.065 -0.530
C 1.524 2.452 -0.744
H 2.165 0.097 -2.021
H -3.498 -1.001 0.826
H -3.385 -2.493 -0.145
O -0.978 -0.924 1.406
H 0.996 -1.566 1.246
H 1.112 1.153 2.759
H 2.617 2.390 -0.750

CC(=O)O[C@@H]1C=C1[S@](C)=O, C6H8O3S

Rotational constants (GHz): 2.192, 0.708, 0.615

18
CC(=O)O[C@@H]1C=C1[S@](C)=O
C -2.089 -2.438 0.270
C 0.188 1.340 -0.480
S 1.541 0.904 -1.507
O -1.620 -0.141 0.419
O 1.996 2.112 -2.219
H -0.388 0.977 1.663
C 2.664 0.595 -0.138
C -0.698 0.932 0.626
H 2.238 -0.202 0.469
O 0.117 -1.550 0.645
H -2.579 -2.299 -0.692
H -1.613 -3.410 0.311
H 2.794 1.515 0.426
H -2.851 -2.358 1.042
C -0.833 2.116 -0.240
C -1.061 -1.367 0.468
H 3.605 0.285 -0.584
H -1.408 2.990 -0.477